# Computed bonds broken and formed (gas phase, 298.15 K, bond dissociation enthalpies in kcal/mol, ±0.5 kcal/mol)

CC#CCOC(=O)OCC + O -> CC#CCOC(=O)OCCO + [H][H]; broken C-H in CC#CCOC(=O)OCC 103.0, O-H in O 118.6; formed C-O in CC#CCOC(=O)OCCO 96.0, H-H in [H][H] 104.1; ΔH 221.6 - 200.1 = 21.5 kcal/mol

CC#CCOC(=O)OCCC(C)=O + [H][H] -> CC#CCOC=O + CC(=O)CCO; broken C-O in CC#CCOC(=O)OCCC(C)=O 102.1, H-H in [H][H] 104.1; formed C-H in CC#CCOC=O 99.0, O-H in CC(=O)CCO 107.7; ΔH 206.2 - 206.7 = -0.5 kcal/mol

CC#CCOC(=O)OC[SiH3] + C -> C[SiH3] + CC#CCOC(=O)OC; broken Si-C in CC#CCOC(=O)OC[SiH3] 81.8, C-H in C 104.7; formed Si-C in C[SiH3] 88.8, C-H in CC#CCOC(=O)OC 99.9; ΔH 186.5 - 188.7 = -2.2 kcal/mol

CC#CCOC(=O)OCc1ccccc1 + [H][H] -> C + C#CCOC(=O)OCc1ccccc1; broken C-C in CC#CCOC(=O)OCc1ccccc1 126.4, H-H in [H][H] 104.1; formed C-H in C 104.7, C-H in C#CCOC(=O)OCc1ccccc1 133.5; ΔH 230.5 - 238.2 = -7.7 kcal/mol